Molecules relaxed and distorted: computed positions (Å); atoms in the order of the SMILES, hydrogens last

# C=C(/C=C/[SiH3])C(F)(F)F

6.8 kcal/mol higher:
atom,x (Å),y (Å),z (Å)
C1,-2.272,-1.005,-0.277
C2,-1.248,-0.397,0.228
C3,0.043,-0.236,-0.506
C4,1.135,0.361,-0.091
Si5,2.706,0.457,-1.148
C6,-1.289,0.232,1.630
F7,-1.135,1.576,1.563
F8,-2.568,0.051,2.143
F9,-0.432,-0.276,2.467
H10,-2.243,-1.444,-1.282
H11,-3.203,-1.099,0.209
H12,0.044,-0.702,-1.471
H13,1.184,0.868,0.841
H14,2.392,-0.279,-2.413
H15,3.813,-0.172,-0.407
H16,3.035,1.835,-1.453

Relaxed:
atom,x (Å),y (Å),z (Å)
C1,-2.271,-0.997,-0.307
C2,-1.224,-0.352,0.220
C3,0.043,-0.228,-0.500
C4,1.159,0.396,-0.084
Si5,2.688,0.458,-1.130
C6,-1.348,0.264,1.587
F7,-1.140,1.588,1.551
F8,-2.553,0.074,2.126
F9,-0.452,-0.248,2.440
H10,-2.190,-1.442,-1.288
H11,-3.207,-1.092,0.220
H12,0.035,-0.707,-1.473
H13,1.160,0.872,0.889
H14,2.419,-0.271,-2.386
H15,3.826,-0.168,-0.429
H16,3.053,1.855,-1.439

# COc1ccc([C@H]2[C@H]3[C@H](c4ccco4)[C@@H]23)cc1

Relaxed:
atom,x (Å),y (Å),z (Å)
C1,5.348,-0.542,0.897
O2,4.314,-0.083,1.744
C3,3.166,0.334,1.143
C4,2.163,0.790,2.000
C5,0.961,1.239,1.482
C6,0.727,1.244,0.105
C7,-0.564,1.763,-0.450
C8,-1.431,0.929,-1.337
C9,-1.774,-0.161,-0.367
C10,-3.008,-0.927,-0.578
C11,-3.329,-2.225,-0.343
C12,-4.690,-2.386,-0.760
C13,-5.086,-1.176,-1.217
O14,-4.074,-0.269,-1.114
C15,-1.884,1.276,0.049
C16,1.729,0.777,-0.734
C17,2.948,0.322,-0.231
H18,6.172,-0.809,1.550
H19,5.034,-1.420,0.329
H20,5.669,0.240,0.206
H21,2.348,0.780,3.065
H22,0.182,1.582,2.149
H23,-0.550,2.817,-0.710
H24,-1.921,1.175,-2.261
H25,-0.967,-0.757,0.047
H26,-2.677,-2.969,0.077
H27,-5.287,-3.280,-0.723
H28,-6.007,-0.806,-1.627
H29,-2.767,1.821,0.328
H30,1.556,0.755,-1.803
H31,3.702,-0.038,-0.914

181.1 kcal/mol higher:
atom,x (Å),y (Å),z (Å)
C1,5.309,-0.606,0.823
O2,4.328,-0.131,1.746
C3,3.203,0.266,1.242
C4,2.156,0.768,2.012
C5,1.001,1.156,1.502
C6,0.674,1.163,0.035
C7,-0.560,1.862,-0.435
C8,-1.463,0.882,-1.492
C9,-1.773,-0.171,-0.364
C10,-2.898,-0.933,-0.510
C11,-3.326,-2.187,-0.367
C12,-4.721,-2.410,-0.754
C13,-5.176,-1.170,-1.207
O14,-4.076,-0.280,-1.215
C15,-1.824,1.267,0.099
C16,1.640,0.747,-0.576
C17,3.041,0.344,-0.289
H18,6.111,-0.957,1.589
H19,5.060,-1.312,0.392
H20,5.708,0.253,0.136
H21,2.322,0.685,3.073
H22,0.170,1.467,2.108
H23,-0.630,2.827,-0.736
H24,-1.886,1.226,-2.441
H25,-1.068,-0.792,-0.079
H26,-2.625,-3.013,0.191
H27,-5.337,-3.282,-0.748
H28,-5.855,-0.696,-1.576
H29,-2.709,1.845,0.381
H30,1.525,0.687,-1.727
H31,3.587,-0.052,-0.923